**Geometry (computed, isolated molecules, Å, at the energy minimum)**

CC(=O)C1(/C=N\C2CCCCCCC2)CCC1, C15H25NO

Rotational constants (GHz): 0.910, 0.263, 0.240

42
CC(=O)C1(/C=N\C2CCCCCCC2)CCC1 C15H25NO
C 3.4033 0.2615 -1.2652
C 2.0939 0.5644 -1.9500
O 1.7196 -0.0644 -2.9151
C 1.2948 1.7303 -1.3852
C 1.2214 1.6888 0.1248
N 0.5671 0.8858 0.8602
C -0.2212 -0.1805 0.2492
C -1.6959 0.0995 0.5554
C -2.6521 -1.0627 0.2533
C -3.1165 -1.8622 1.4716
C -2.0770 -2.6696 2.2510
C -0.9985 -1.8418 2.9657
C 0.3504 -1.7691 2.2446
C 0.3133 -1.5258 0.7402
C -0.0052 2.0054 -2.1826
C 0.7710 3.0089 -3.0589
C 1.8753 3.0508 -1.9833
H 4.0285 -0.3390 -1.9186
H 3.2015 -0.2941 -0.3486
H 3.9189 1.1779 -0.9795
H 1.7975 2.4581 0.6417
H -0.1173 -0.1941 -0.8419
H -1.7897 0.4118 1.5947
H -1.9785 0.9678 -0.0432
H -2.2066 -1.7335 -0.4866
H -3.5480 -0.6584 -0.2206
H -3.8989 -2.5499 1.1411
H -3.5968 -1.1683 2.1689
H -1.6076 -3.4071 1.5935
H -2.6253 -3.2473 2.9975
H -1.3789 -0.8382 3.1575
H -0.8110 -2.2760 3.9492
H 0.9673 -1.0037 2.7169
H 0.8632 -2.7228 2.3960
H -0.2588 -2.3142 0.2482
H 1.3330 -1.6258 0.3580
H -0.7462 2.4947 -1.5524
H -0.4432 1.1445 -2.6803
H 0.2819 3.9494 -3.2969
H 1.1208 2.5399 -3.9753
H 1.7374 3.8726 -1.2806
H 2.9130 3.0365 -2.3146

N[C@@H](C(=O)NCF)c1ccccc1, C9H11FN2O

Rotational constants (GHz): 1.636, 0.417, 0.406

24
N[C@@H](C(=O)NCF)c1ccccc1 C9H11FN2O
N 1.8449 -1.2493 -0.0493
C 0.8147 -0.6494 0.7956
C 1.0724 0.8488 0.9823
O 0.6364 1.4513 1.9403
N 1.7680 1.4291 -0.0377
C 2.1392 2.7910 -0.0047
F 3.4129 2.9470 0.5308
C -0.5587 -0.8139 0.1810
C -0.7266 -0.9302 -1.1975
C -2.0026 -1.0461 -1.7408
C -3.1187 -1.0374 -0.9130
C -2.9553 -0.9112 0.4629
C -1.6818 -0.8012 1.0070
H 1.5632 -2.1823 -0.3199
H 2.7097 -1.3373 0.4688
H 0.7859 -1.0573 1.8085
H 2.1445 0.8040 -0.7322
H 2.1706 3.1998 -1.0104
H 1.4457 3.3294 0.6330
H 0.1388 -0.9256 -1.8453
H -2.1223 -1.1376 -2.8111
H -4.1090 -1.1271 -1.3362
H -3.8190 -0.9008 1.1124
H -1.5530 -0.6936 2.0756

NC(=O)CCO[C@@]1(F)Cc2nc(S)ccc2N1, C10H12FN3O2S

Rotational constants (GHz): 1.154, 0.202, 0.190

29
NC(=O)CCO[C@@]1(F)Cc2nc(S)ccc2N1 C10H12FN3O2S
N 2.9735 2.4735 1.2143
C 1.7059 2.5678 0.7532
O 1.4462 2.5358 -0.4397
C 0.6458 2.8135 1.8079
C -0.7429 2.3406 1.4102
O -0.9886 0.9619 1.6802
C -0.3955 0.0450 0.8558
F 0.9682 -0.0323 1.2327
C -1.0101 -1.3429 1.0263
C -0.8939 -1.9065 -0.3590
N -1.1035 -3.1626 -0.7175
C -0.9508 -3.4325 -2.0203
S -1.2116 -5.0962 -2.5543
C -0.5936 -2.4743 -2.9686
C -0.3845 -1.1555 -2.5744
C -0.5451 -0.8751 -1.2295
N -0.4571 0.3413 -0.5451
H 3.6884 2.2311 0.5516
H 3.1470 2.2978 2.1851
H 0.9318 2.3722 2.7620
H 0.6065 3.8970 1.9460
H -1.4843 2.8603 2.0098
H -0.9304 2.5559 0.3583
H -0.4711 -1.9128 1.7775
H -2.0513 -1.2420 1.3290
H -1.5202 -5.5396 -1.3322
H -0.4813 -2.7598 -4.0046
H -0.1100 -0.3954 -3.2919
H 0.2126 1.0336 -0.8626

FC(F)n1nccc1OC(F)(F)F, C5H3F5N2O

Rotational constants (GHz): 1.199, 0.623, 0.479

16
FC(F)n1nccc1OC(F)(F)F C5H3F5N2O
F -2.1396 -0.7008 -1.6258
C -1.7928 -1.3437 -0.4963
F -1.0756 -2.4207 -0.8650
N -1.0235 -0.4952 0.3448
N -1.4696 -0.2430 1.6033
C -0.5510 0.5499 2.1235
C 0.5045 0.8283 1.2242
C 0.1518 0.1332 0.1003
O 0.7010 -0.0437 -1.1314
C 1.8697 0.6012 -1.3871
F 2.2137 0.3016 -2.6186
F 2.8374 0.2201 -0.5609
F 1.7432 1.9187 -1.2795
H -2.6757 -1.6460 0.0572
H -0.6686 0.9039 3.1328
H 1.3752 1.4364 1.3784

C=C[C@@H]1C[C@@H](CC)OC1=O, C8H12O2

Rotational constants (GHz): 2.493, 0.889, 0.713

22
C=C[C@@H]1C[C@@H](CC)OC1=O C8H12O2
C -2.9601 -1.6123 1.0286
C -2.3103 -0.4982 1.3569
C -1.1306 0.0513 0.6188
C -0.4040 -0.8650 -0.3540
C 1.0218 -0.3137 -0.3318
C 1.2847 0.7675 -1.3624
C 2.6843 1.3530 -1.2538
O 1.1840 0.2325 0.9980
C -0.0176 0.4824 1.5663
O -0.1299 0.9794 2.6481
H -3.8087 -1.9476 1.6056
H -2.6694 -2.2174 0.1810
H -2.6261 0.0864 2.2120
H -1.4390 0.9725 0.1111
H -0.8250 -0.8638 -1.3571
H -0.4153 -1.8857 0.0276
H 1.7693 -1.1011 -0.4198
H 1.1329 0.3269 -2.3503
H 0.5355 1.5551 -1.2480
H 2.8347 2.1425 -1.9873
H 3.4385 0.5851 -1.4266
H 2.8504 1.7701 -0.2629